**Tautomeric equilibria, computed (isolated molecules, 298.15 K, ±0.02 eV)**

tautomer A: tautomer B; ΔH (A to B) (eV); ΔG (A to B) (eV)
NC(=O)C1CCC(N)CC1O: N=C(O)C1CCC(N)CC1O; 0.678; 0.632
NC(=O)C1CCC(N)CC1O: NC(O)=C1CCC(N)CC1O; 1.147; 1.121